Bonds broken and formed (calculated, gas phase, 298.15 K, bond dissociation enthalpies in kcal/mol, ±0.5 kcal/mol):

CC(=O)CC=Cc1ccccc1 + CCl -> CC(=O)CC=Cc1ccc(C)cc1 + Cl: ΔH -10.0 kcal/mol
  broken: C-H in CC(=O)CC=Cc1ccccc1 113.0, C-Cl in CCl 83.6
  formed: C-C in CC(=O)CC=Cc1ccc(C)cc1 103.6, H-Cl in Cl 103.0

CC(=O)CCC=CCC#N + [H][H] -> CC=CCC#N + CC(C)=O: ΔH -9.7 kcal/mol
  broken: C-C in CC(=O)CCC=CCC#N 70.6, H-H in [H][H] 104.1
  formed: C-H in CC=CCC#N 88.0, C-H in CC(C)=O 96.4